# Calculated acidities (gas phase, 298.15 K, ±1.9 kJ/mol)

## CC(=O)CC=NCC#N

ion formed: atom, deprotonation enthalpy (kJ/mol)
CC(=O)[CH-]C=NCC#N: C, 1405
CC(=O)CC=N[CH-]C#N: C, 1457
[CH2-]C(=O)CC=NCC#N: C, 1484

## CC(=O)CC=NCCO

CC(=O)[CH-]C=NCCO: C, 1419
[CH2-]C(=O)CC=NCCO: C, 1470
CC(=O)CC=NCC[O-]: O, 1511

## CC(=O)CC=NCCl

[CH2-]C(=O)CC=NCCl: C, 1493

## CC(=O)CC=NCF

CC(=O)[CH-]C=NCF: C, 1423
[CH2-]C(=O)CC=NCF: C, 1505

## CC(=O)CC=NCN

CC(=O)[CH-]C=NCN: C, 1436
[CH2-]C(=O)CC=NCN: C, 1495
CC(=O)CC=NC[NH-]: N, 1605

## CC(=O)CC=NCO

CC(=O)[CH-]C=NCO: C, 1418
[CH2-]C(=O)CC=NCO: C, 1465
CC(=O)CC=NC[O-]: O, 1502